Deprotonation enthalpies (computed, isolated molecules, 298.15 K, from a machine-learned potential, ±0.5 kcal/mol)

NCC=NC(=O)CCF:

| ion formed | atom | deprotonation enthalpy (kcal/mol) |
| --- | --- | --- |
| NCC=NC(=O)[CH-]CF | C | 350.7 |

COC(=O)CC(O)C#N:

| ion formed | atom | deprotonation enthalpy (kcal/mol) |
| --- | --- | --- |
| COC(=O)[CH-]C(O)C#N | C | 350.8 |
| COC(=O)CC([O-])C#N | O | 352.6 |
| COC(=O)C[C-](O)C#N | C | 369.9 |